Distorted molecules: calculated positions (Å) and forces (eV/Å, ±0.009); atoms in the order of the SMILES, hydrogens last

C[C@H](CCc1ccccc1)O[N+](=O)[O-]

Energy above the relaxed shape: 3.601 eV

27
positions, forces
C 0.374 0.365 -3.136 2.142 1.855 2.050
C 0.560 0.373 -1.621 -1.921 -0.396 2.945
C -0.065 1.546 -0.875 -2.757 4.482 -2.326
C 0.053 1.683 0.673 -1.162 -1.485 -0.834
C -0.564 0.429 1.255 -0.725 -1.101 0.748
C -1.994 0.178 1.321 3.927 0.016 0.481
C -2.457 -0.994 1.903 6.134 0.117 0.040
C -1.466 -1.918 2.400 -2.848 -0.114 -0.211
C -0.078 -1.668 2.273 -5.428 -5.308 2.364
C 0.285 -0.577 1.749 6.697 7.176 -3.071
O 1.892 0.435 -1.121 0.998 -0.859 -1.113
N 2.589 -0.830 -1.240 3.539 1.890 3.114
O 3.757 -0.733 -0.807 -2.056 0.273 -1.279
O 2.020 -1.815 -1.498 -1.629 -1.364 -1.238
H 0.927 -0.511 -3.402 -0.124 -0.514 -1.042
H 0.960 1.327 -3.487 -1.752 -1.839 0.130
H -0.702 0.291 -3.214 -0.021 0.237 -1.011
H 0.069 -0.443 -1.036 0.426 -0.382 -1.286
H 0.408 2.466 -1.379 -0.579 -0.864 0.886
H -1.320 1.745 -1.245 3.629 -1.082 1.107
H -0.469 2.492 1.158 -0.465 0.739 -0.780
H 1.077 1.848 0.939 0.669 -0.512 0.230
H -2.560 1.010 1.061 -1.527 0.959 -0.622
H -3.431 -1.077 2.010 -4.390 -1.010 0.660
H -1.920 -2.843 2.882 1.174 1.128 -0.627
H 0.457 -2.481 2.595 2.036 -1.234 0.732
H 1.581 -0.309 1.713 -3.985 -0.808 -0.045

FC[C@H]1N[C@H]1S

Energy above the relaxed shape: 1.141 eV

12
positions, forces
F -1.792 0.599 -1.402 2.066 -1.249 -0.437
C -0.387 0.179 -1.427 0.180 4.789 0.888
C -0.111 -0.679 -0.286 2.455 2.700 2.728
N 1.309 -0.706 0.198 -2.796 4.979 -1.813
C 0.285 -0.019 1.094 -0.539 -5.001 -1.451
S 0.492 1.637 1.375 -1.291 1.942 0.555
H -0.034 -0.275 -2.297 -0.581 -0.815 -1.940
H 0.210 1.218 -1.397 -1.232 -2.364 0.314
H -0.713 -1.503 -0.225 -1.206 -2.217 0.358
H 1.572 -1.509 0.593 0.958 -4.027 1.707
H -0.049 -0.744 1.903 0.473 1.461 -0.663
H -0.877 1.898 1.590 1.514 -0.199 -0.247